**Computed vibrations (gas phase, harmonic)**

O=S(=O)(Nc1[nH]nc2c1CCCCC2)[C@H]1CC[C@H](O)C1, C13H21N3O3S

Vibrational wavenumbers, cm⁻¹: 21, 27, 42, 54, 89, 99, 118, 148, 180, 206, 218, 234, 251, 262, 282, 305, 329, 342, 349, 366, 396, 431, 462, 476, 496, 522, 532, 546, 560, 606, 633, 650, 682, 704, 714, 736, 790, 817, 825, 832, 886, 902, 905, 930, 933, 949, 960, 984, 1000, 1020, 1045, 1070, 1092, 1102, 1104, 1119, 1129, 1147, 1147, 1178, 1188, 1199, 1210, 1228, 1235, 1248, 1269, 1271, 1296, 1304, 1306, 1310, 1314, 1335, 1351, 1355, 1360, 1377, 1380, 1392, 1395, 1400, 1416, 1446, 1449, 1486, 1489, 1490, 1493, 1496, 1503, 1508, 1516, 1517, 1554, 1645, 3008, 3023, 3026, 3028, 3030, 3037, 3046, 3054, 3057, 3064, 3064, 3080, 3087, 3090, 3097, 3115, 3119, 3128, 3594, 3656, 3850
Zero-point energy: 218.6 kcal/mol
Entropy at 298.15 K (vibrations below 60 cm^-1 counted as 60): 582.6 J/(mol K)
Rotational constants (GHz): 0.572, 0.185, 0.160

O=S(=O)(Nc1[nH]nc2c1CCCCC2)[C@H]1CC[C@@H](O)C1, C13H21N3O3S

Vibrational wavenumbers, cm⁻¹: 26, 29, 41, 82, 99, 109, 117, 148, 182, 192, 231, 247, 252, 305, 322, 339, 357, 377, 388, 393, 416, 437, 458, 475, 490, 492, 534, 551, 593, 626, 632, 682, 696, 724, 740, 772, 803, 811, 840, 841, 860, 874, 904, 912, 924, 938, 970, 974, 977, 1003, 1040, 1048, 1067, 1072, 1100, 1113, 1123, 1155, 1160, 1169, 1183, 1198, 1213, 1228, 1237, 1247, 1259, 1282, 1297, 1306, 1308, 1311, 1330, 1338, 1355, 1359, 1368, 1370, 1386, 1388, 1393, 1399, 1416, 1452, 1453, 1480, 1482, 1485, 1486, 1492, 1494, 1497, 1506, 1526, 1551, 1652, 3005, 3010, 3017, 3024, 3029, 3047, 3049, 3056, 3067, 3070, 3073, 3077, 3091, 3097, 3099, 3119, 3125, 3129, 3587, 3658, 3744
Zero-point energy: 218.9 kcal/mol
Entropy at 298.15 K (vibrations below 60 cm^-1 counted as 60): 571.9 J/(mol K)
Rotational constants (GHz): 0.634, 0.182, 0.164

CC(=O)Nc1ccc(C(=O)N=[N+]=[N-])cc1, C9H8N4O2

Vibrational wavenumbers, cm⁻¹: 29, 40, 45, 70, 86, 88, 153, 160, 226, 256, 310, 345, 409, 417, 484, 510, 519, 539, 583, 589, 618, 641, 696, 713, 768, 842, 846, 878, 881, 969, 985, 1005, 1014, 1017, 1043, 1058, 1136, 1194, 1229, 1255, 1272, 1290, 1337, 1353, 1404, 1436, 1478, 1497, 1544, 1563, 1637, 1657, 1743, 1772, 2212, 3054, 3127, 3171, 3172, 3213, 3214, 3261, 3632
Zero-point energy: 105.3 kcal/mol
Entropy at 298.15 K (vibrations below 60 cm^-1 counted as 60): 498.4 J/(mol K)
Rotational constants (GHz): 2.264, 0.231, 0.210